One bond to hydrogen stretched or pressed: computed positions (Å) and forces (eV/Å, ±0.009); atoms in the order of the SMILES, hydrogens last

molecule	bond	relaxed length (Å)	length (Å)	force on H, away from its neighbour (eV/Å)	energy above the relaxed shape (eV)
C=CC[C@H](O)COO	O8–H18	0.963	1.252	-5.546	1.119

C=CC[C@H](O)COO:

18
positions, forces
C -2.320 -1.284 0.844 0.018 -0.007 -0.031
C -1.252 -1.410 0.058 -0.040 0.010 0.015
C 0.163 -1.253 0.516 0.026 -0.028 0.005
C 0.903 -0.152 -0.225 0.010 0.014 0.011
O 2.271 -0.248 0.131 -0.001 -0.013 -0.001
C 0.375 1.219 0.142 -0.040 0.061 -0.003
O 1.159 2.249 -0.447 0.030 -0.066 -0.082
O 0.899 2.190 -1.879 -2.235 5.073 -0.598
H -2.217 -1.055 1.897 0.001 0.004 0.006
H -3.321 -1.416 0.460 0.009 0.001 0.006
H -1.396 -1.643 -0.993 0.001 0.001 0.004
H 0.717 -2.178 0.342 -0.008 0.007 0.003
H 0.198 -1.053 1.589 -0.003 0.000 -0.004
H 0.785 -0.296 -1.304 -0.005 -0.003 -0.011
H 2.704 0.541 -0.208 -0.005 0.002 0.002
H -0.675 1.339 -0.131 0.020 -0.003 -0.008
H 0.503 1.388 1.213 -0.003 -0.015 0.003
H 0.387 3.321 -2.044 2.222 -5.035 0.685